**Bond dissociation enthalpies, computed (isolated molecules, 298.15 K, ±3 kJ/mol)**

CC(=O)CNS(=O)(=O)c1cccc(OC(C)=O)c1:

bond  radicals formed                                               bond dissociation enthalpy (kJ/mol)
C-C   [CH3] (methyl radical) + CC(=O)Oc1cccc(S(=O)(=O)NC[C]=O)c1    372
C-C   C[C]=O (acetyl radical) + [CH2]NS(=O)(=O)c1cccc(OC(C)=O)c1    344
C-N   [CH2]C(C)=O + CC(=O)Oc1cccc(S([NH])(=O)=O)c1                  368
N-S   CC(=O)C[NH] + CC(=O)Oc1cccc([S](=O)=O)c1                      326
C-S   CC(=O)CN[S](=O)=O + CC(=O)Oc1c[c]ccc1                         369
C-O   CC(=O)CNS(=O)(=O)c1c[c]ccc1 + CC([O])=O                       429
C-O   CC(=O)CNS(=O)(=O)c1cccc([O])c1 + C[C]=O (acetyl radical)      333
C-C   CC(=O)CNS(=O)(=O)c1cccc(O[C]=O)c1 + [CH3] (methyl radical)    404
C-H   [CH2]C(=O)CNS(=O)(=O)c1cccc(OC(C)=O)c1 + [H] (hydrogen atom)  412
C-H   CC(=O)[CH]NS(=O)(=O)c1cccc(OC(C)=O)c1 + [H] (hydrogen atom)   354
N-H   CC(=O)C[N]S(=O)(=O)c1cccc(OC(C)=O)c1 + [H] (hydrogen atom)    446
C-H   CC(=O)CNS(=O)(=O)c1[c]ccc(OC(C)=O)c1 + [H] (hydrogen atom)    483
C-H   CC(=O)CNS(=O)(=O)c1c[c]cc(OC(C)=O)c1 + [H] (hydrogen atom)    475
C-H   CC(=O)CNS(=O)(=O)c1cc[c]c(OC(C)=O)c1 + [H] (hydrogen atom)    482
C-H   [CH2]C(=O)Oc1cccc(S(=O)(=O)NCC(C)=O)c1 + [H] (hydrogen atom)  412
C-H   CC(=O)CNS(=O)(=O)c1[c]c(OC(C)=O)ccc1 + [H] (hydrogen atom)    481

CC(=O)CNS(=O)(=O)c1cccc(S(C)(=O)=O)c1:

bond  radicals formed                                                  bond dissociation enthalpy (kJ/mol)
C-C   [CH3] (methyl radical) + CS(=O)(=O)c1cccc(S(=O)(=O)NC[C]=O)c1    374
C-C   C[C]=O (acetyl radical) + [CH2]NS(=O)(=O)c1cccc(S(C)(=O)=O)c1    344
C-N   [CH2]C(C)=O + CS(=O)(=O)c1cccc(S([NH])(=O)=O)c1                  368
N-S   CC(=O)C[NH] + CS(=O)(=O)c1cccc([S](=O)=O)c1                      328
C-S   CC(=O)CN[S](=O)=O + CS(=O)(=O)c1c[c]ccc1                         365
C-S   CC(=O)CNS(=O)(=O)c1c[c]ccc1 + C[S](=O)=O                         353
C-S   CC(=O)CNS(=O)(=O)c1cccc([S](=O)=O)c1 + [CH3] (methyl radical)    306
C-H   [CH2]C(=O)CNS(=O)(=O)c1cccc(S(C)(=O)=O)c1 + [H] (hydrogen atom)  406
C-H   CC(=O)[CH]NS(=O)(=O)c1cccc(S(C)(=O)=O)c1 + [H] (hydrogen atom)   358
N-H   CC(=O)C[N]S(=O)(=O)c1cccc(S(C)(=O)=O)c1 + [H] (hydrogen atom)    451
C-H   CC(=O)CNS(=O)(=O)c1[c]ccc(S(C)(=O)=O)c1 + [H] (hydrogen atom)    482
C-H   CC(=O)CNS(=O)(=O)c1c[c]cc(S(C)(=O)=O)c1 + [H] (hydrogen atom)    476
C-H   CC(=O)CNS(=O)(=O)c1cc[c]c(S(C)(=O)=O)c1 + [H] (hydrogen atom)    482
C-H   [CH2]S(=O)(=O)c1cccc(S(=O)(=O)NCC(C)=O)c1 + [H] (hydrogen atom)  437
C-H   CC(=O)CNS(=O)(=O)c1[c]c(S(C)(=O)=O)ccc1 + [H] (hydrogen atom)    481